Geometry (calculated, isolated molecules, Å, at the energy minimum)

18
C7H7NO3
C 0.452 -0.083 1.169
H 1.049 -2.454 2.117
C -1.984 1.202 -0.430
O 1.414 -0.917 0.767
O -3.141 1.434 -0.617
H 2.638 -2.428 1.299
H -0.114 0.404 -4.581
C -0.351 0.328 -3.549
C 1.871 -1.830 1.776
C 0.026 0.818 0.036
N -1.028 1.753 0.383
H -1.140 2.305 1.217
O -0.017 -0.056 2.276
C -0.630 0.237 -2.381
H 2.278 -1.280 2.620
H 0.896 1.265 -0.440
C -0.967 0.158 -0.976
H -1.253 -0.853 -0.688

Structure: C#C[C@@H]1C(=O)N[C@H]1C(=O)OC